**Computed bond strengths (gas phase, 298.15 K, from a machine-learned potential, ±0.6 kcal/mol)**

**C=Cc1cccc2ccc(O)cc12**

bond,radicals formed,bond dissociation enthalpy (kcal/mol)
C-C,[CH]=C + Oc1ccc2ccc[c]c2c1,114.9
C-O,C=Cc1cccc2cc[c]cc12 + [OH],111.8
C-H,[CH]=Cc1cccc2ccc(O)cc12 + [H],111.9
C-H,C=[C]c1cccc2ccc(O)cc12 + [H],99.1
C-H,C=Cc1[c]ccc2ccc(O)cc12 + [H],112.7
C-H,C=Cc1c[c]cc2ccc(O)cc12 + [H],113.0
C-H,C=Cc1cc[c]c2ccc(O)cc12 + [H],113.2
C-H,C=Cc1cccc2[c]cc(O)cc12 + [H],113.2
C-H,C=Cc1cccc2c[c]c(O)cc12 + [H],113.7
O-H,C=Cc1cccc2ccc([O])cc12 + [H],85.0
C-H,C=Cc1cccc2ccc(O)[c]c12 + [H],112.8

**C=Cc1cccc2ccc(OC(C)=O)cc12**

bond,radicals formed,bond dissociation enthalpy (kcal/mol)
C-C,[CH]=C + CC(=O)Oc1ccc2ccc[c]c2c1,115.1
C-O,C=Cc1cccc2cc[c]cc12 + CC([O])=O,100.2
C-O,C=Cc1cccc2ccc([O])cc12 + C[C]=O,73.4
C-C,C=Cc1cccc2ccc(O[C]=O)cc12 + [CH3],93.9
C-H,[CH]=Cc1cccc2ccc(OC(C)=O)cc12 + [H],111.6
C-H,C=[C]c1cccc2ccc(OC(C)=O)cc12 + [H],99.3
C-H,C=Cc1[c]ccc2ccc(OC(C)=O)cc12 + [H],112.8
C-H,C=Cc1c[c]cc2ccc(OC(C)=O)cc12 + [H],112.9
C-H,C=Cc1cc[c]c2ccc(OC(C)=O)cc12 + [H],113.4
C-H,C=Cc1cccc2[c]cc(OC(C)=O)cc12 + [H],113.3
C-H,C=Cc1cccc2c[c]c(OC(C)=O)cc12 + [H],114.2
C-H,[CH2]C(=O)Oc1ccc2cccc(C=C)c2c1 + [H],98.5
C-H,C=Cc1cccc2ccc(OC(C)=O)[c]c12 + [H],112.1

**C=Cc1cccc2ccc(OC)cc12**

bond,radicals formed,bond dissociation enthalpy (kcal/mol)
C-C,[CH]=C + COc1ccc2ccc[c]c2c1,114.9
C-O,C=Cc1cccc2cc[c]cc12 + C[O],102.7
C-O,C=Cc1cccc2ccc([O])cc12 + [CH3],63.0
C-H,[CH]=Cc1cccc2ccc(OC)cc12 + [H],111.5
C-H,C=[C]c1cccc2ccc(OC)cc12 + [H],99.2
C-H,C=Cc1[c]ccc2ccc(OC)cc12 + [H],112.6
C-H,C=Cc1c[c]cc2ccc(OC)cc12 + [H],112.9
C-H,C=Cc1cc[c]c2ccc(OC)cc12 + [H],113.2
C-H,C=Cc1cccc2[c]cc(OC)cc12 + [H],113.1
C-H,C=Cc1cccc2c[c]c(OC)cc12 + [H],114.0
C-H,[CH2]Oc1ccc2cccc(C=C)c2c1 + [H],97.9
C-H,C=Cc1cccc2ccc(OC)[c]c12 + [H],112.1